**Computed vibrations (isolated molecules, harmonic)**

COC(=O)c1cnc(N)nc1, C6H7N3O2

Harmonic vibrations (cm^-1): 58, 82, 141, 142, 162, 224, 284, 316, 343, 402, 414, 497, 525, 551, 662, 669, 771, 827, 830, 891, 997, 999, 1018, 1055, 1059, 1164, 1186, 1226, 1257, 1317, 1334, 1395, 1435, 1479, 1496, 1509, 1513, 1600, 1638, 1660, 1779, 3067, 3150, 3181, 3192, 3198, 3626, 3766
Zero-point energy: 359.4 kJ/mol
Entropy at 298.15 K (vibrations below 60 cm^-1 counted as 60): 415.3 J/(mol K)
Rotational constants (GHz): 3.603, 0.607, 0.521

C[C@@H]1C[C@@]2(OC(F)(F)F)CC[C@@]2([C@@H](C)c2c(F)cncc2C#N)C1, C17H18F4N2O

Harmonic vibrations (cm^-1): 18, 32, 44, 53, 80, 88, 102, 116, 129, 136, 160, 185, 215, 221, 233, 243, 257, 281, 298, 310, 321, 333, 372, 393, 397, 438, 452, 457, 482, 500, 537, 542, 564, 594, 598, 605, 620, 634, 668, 681, 700, 746, 766, 785, 816, 867, 877, 889, 907, 917, 936, 956, 968, 972, 975, 980, 1000, 1015, 1052, 1061, 1092, 1097, 1124, 1153, 1173, 1184, 1191, 1199, 1211, 1219, 1230, 1246, 1248, 1256, 1263, 1269, 1282, 1297, 1299, 1302, 1307, 1330, 1336, 1360, 1364, 1385, 1401, 1415, 1420, 1446, 1471, 1480, 1492, 1499, 1503, 1505, 1508, 1512, 1518, 1607, 1636, 2279, 3008, 3026, 3032, 3046, 3053, 3061, 3072, 3079, 3082, 3104, 3109, 3113, 3128, 3133, 3147, 3155, 3190, 3193
Zero-point energy: 863.8 kJ/mol
Entropy at 298.15 K (vibrations below 60 cm^-1 counted as 60): 637.1 J/(mol K)
Rotational constants (GHz): 0.390, 0.162, 0.157

CN(C)[C@@H]1CN[C@@H]([Si](C)(C)C)[C@@H]1NC(=O)c1ccccc1, C16H27N3OSi

Harmonic vibrations (cm^-1): 23, 28, 33, 49, 57, 68, 98, 110, 130, 139, 154, 158, 160, 168, 178, 181, 203, 211, 231, 237, 259, 267, 293, 305, 330, 366, 404, 405, 411, 457, 472, 501, 547, 556, 610, 623, 628, 662, 676, 688, 700, 702, 702, 723, 739, 766, 806, 819, 833, 860, 863, 864, 867, 892, 912, 946, 951, 958, 992, 996, 1012, 1018, 1047, 1054, 1069, 1090, 1098, 1099, 1118, 1125, 1150, 1169, 1174, 1192, 1199, 1206, 1239, 1244, 1258, 1273, 1278, 1283, 1297, 1311, 1319, 1332, 1337, 1350, 1355, 1385, 1399, 1435, 1444, 1451, 1455, 1461, 1469, 1470, 1475, 1478, 1480, 1498, 1502, 1509, 1513, 1520, 1522, 1542, 1629, 1653, 1717, 2952, 2954, 2959, 2966, 3011, 3024, 3025, 3029, 3047, 3086, 3087, 3091, 3102, 3105, 3111, 3114, 3116, 3122, 3130, 3137, 3179, 3185, 3195, 3206, 3212, 3559, 3560
Zero-point energy: 1082.2 kJ/mol
Entropy at 298.15 K (vibrations below 60 cm^-1 counted as 60): 676.4 J/(mol K)
Rotational constants (GHz): 0.390, 0.182, 0.143

CN(C)[C@@H]1CN[C@@H]([Si](C)(C)C)[C@H]1NC(=O)c1ccccc1, C16H27N3OSi

Harmonic vibrations (cm^-1): 18, 21, 37, 46, 56, 74, 82, 108, 122, 157, 158, 162, 166, 175, 188, 191, 215, 219, 235, 258, 272, 273, 300, 325, 337, 354, 406, 408, 421, 430, 481, 504, 517, 534, 611, 625, 634, 662, 675, 684, 700, 705, 707, 714, 738, 768, 795, 812, 842, 858, 863, 866, 874, 905, 925, 937, 946, 982, 996, 1014, 1017, 1031, 1046, 1060, 1064, 1075, 1088, 1102, 1112, 1131, 1140, 1170, 1174, 1192, 1205, 1224, 1245, 1261, 1263, 1282, 1289, 1292, 1299, 1312, 1314, 1327, 1333, 1345, 1355, 1368, 1392, 1436, 1446, 1460, 1462, 1466, 1469, 1474, 1477, 1480, 1481, 1498, 1503, 1511, 1516, 1522, 1523, 1560, 1628, 1652, 1716, 2886, 2907, 2934, 2940, 2973, 3022, 3023, 3026, 3085, 3087, 3098, 3100, 3104, 3106, 3109, 3110, 3122, 3133, 3136, 3151, 3177, 3186, 3197, 3207, 3215, 3525, 3648
Zero-point energy: 1083.1 kJ/mol
Entropy at 298.15 K (vibrations below 60 cm^-1 counted as 60): 672.5 J/(mol K)
Rotational constants (GHz): 0.335, 0.209, 0.154